## Bonds broken and formed (calculated, gas phase, 298.15 K, bond dissociation enthalpies in kJ/mol, machine-learned potential, ±2 kJ/mol)

COC(=O)C=NO + hydrogen sulfide, S -> COC(=O)S + C=NO
Broken: C-C in COC(=O)C=NO 402.7, S-H in hydrogen sulfide, S 380.5
Formed: C-S in COC(=O)S 331.8, C-H in C=NO 440.4
ΔH = 783.2 - 772.2 = 11.0 kJ/mol

COc1ccc(C=NO)cc1 + ammonia, N -> Nc1ccc(C=NO)cc1 + methanol, CO
Broken: C-O in COc1ccc(C=NO)cc1 428.6, N-H in ammonia, N 448.6
Formed: C-N in Nc1ccc(C=NO)cc1 439.2, O-H in methanol, CO 438.1
ΔH = 877.2 - 877.3 = -0.1 kJ/mol